Computed conformers (isolated molecules, atoms numbered as in the SMILES, hydrogens last, machine-learned potential, ±0.1 kcal/mol):

**C=C(C)/C=C/[C@H]1C[C@@H]1COC**

| conformer | shape | relative energy (kcal/mol) |
| --- | --- | --- |
| 1 | C1-C2-C4-C5 179°; C4-C5-C6-C7 19°; C7-C8-C9-O10 -150°; C8-C9-O10-C11 -178° | 0.00 |
| 2 | C1-C2-C4-C5 -180°; C4-C5-C6-C7 20°; C7-C8-C9-O10 83°; C8-C9-O10-C11 179° | 0.38 |
| 3 | C1-C2-C4-C5 -180°; C4-C5-C6-C7 18°; C7-C8-C9-O10 -163°; C8-C9-O10-C11 66° | 0.39 |
| 4 | C1-C2-C4-C5 -180°; C4-C5-C6-C7 15°; C7-C8-C9-O10 -34°; C8-C9-O10-C11 -178° | 0.41 |
| 5 | C1-C2-C4-C5 180°; C4-C5-C6-C7 -91°; C7-C8-C9-O10 82°; C8-C9-O10-C11 179° | 0.46 |

**C=C(C)/C=C\[C@H]1C[C@H]1Cc1ccccc1**

| conformer | shape | relative energy (kcal/mol) |
| --- | --- | --- |
| 1 | C1-C2-C4-C5 179°; C4-C5-C6-C7 -173°; C7-C8-C9-C10 157°; C8-C9-C10-C11 -108° | 0.00 |
| 2 | C1-C2-C4-C5 -179°; C4-C5-C6-C7 166°; C7-C8-C9-C10 -84°; C8-C9-C10-C11 -84° | 1.66 |
| 3 | C1-C2-C4-C5 177°; C4-C5-C6-C7 -162°; C7-C8-C9-C10 -92°; C8-C9-C10-C11 86° | 1.74 |
| 4 | C1-C2-C4-C5 -57°; C4-C5-C6-C7 162°; C7-C8-C9-C10 138°; C8-C9-C10-C11 -140° | 2.14 |
| 5 | C1-C2-C4-C5 -177°; C4-C5-C6-C7 87°; C7-C8-C9-C10 -88°; C8-C9-C10-C11 85° | 2.71 |

**C=C(C)/C=C\[C@H]1C[C@@H]1Cc1ccccc1**

| conformer | shape | relative energy (kcal/mol) |
| --- | --- | --- |
| 1 | C1-C2-C4-C5 175°; C4-C5-C6-C7 160°; C7-C8-C9-C10 -153°; C8-C9-C10-C11 17° | 0.00 |
| 2 | C1-C2-C4-C5 47°; C4-C5-C6-C7 160°; C7-C8-C9-C10 -142°; C8-C9-C10-C11 -55° | 0.12 |
| 3 | C1-C2-C4-C5 -179°; C4-C5-C6-C7 146°; C7-C8-C9-C10 -38°; C8-C9-C10-C11 88° | 0.17 |
| 4 | C1-C2-C4-C5 178°; C4-C5-C6-C7 165°; C7-C8-C9-C10 -135°; C8-C9-C10-C11 145° | 0.31 |
| 5 | C1-C2-C4-C5 -49°; C4-C5-C6-C7 148°; C7-C8-C9-C10 -158°; C8-C9-C10-C11 60° | 0.67 |